Conformers of CC(=O)N/C=C/C=C\C=C/Cc1ccccc1 (calculated, gas phase, atoms numbered as in the SMILES, hydrogens last, ±0.1 kcal/mol):

| conformer | shape | energy above the lowest (kcal/mol) |
| --- | --- | --- |
| 1 | C1-C2-N4-C5 -178°; C2-N4-C5-C6 180°; C5-C6-C7-C8 180°; C7-C8-C9-C10 179°; C9-C10-C11-C12 -110° | 0.00 |
| 2 | C1-C2-N4-C5 178°; C2-N4-C5-C6 -179°; C5-C6-C7-C8 -180°; C7-C8-C9-C10 178°; C9-C10-C11-C12 -110° | 0.01 |
| 3 | C1-C2-N4-C5 180°; C2-N4-C5-C6 180°; C5-C6-C7-C8 179°; C7-C8-C9-C10 178°; C9-C10-C11-C12 -112° | 0.02 |
| 4 | C1-C2-N4-C5 179°; C2-N4-C5-C6 -178°; C5-C6-C7-C8 -179°; C7-C8-C9-C10 178°; C9-C10-C11-C12 171° | 1.22 |
| 5 | C1-C2-N4-C5 0°; C2-N4-C5-C6 -179°; C5-C6-C7-C8 -179°; C7-C8-C9-C10 -178°; C9-C10-C11-C12 -111° | 1.28 |